# Bond lengths and angles, computed (gas phase, atoms numbered as in the SMILES, hydrogens last)

## NC(=O)[C@]12CCCCCS[C@@H]1CC2

bond	length (Å)
N1-C2	1.363
C2=O3	1.218
C2-C4	1.527
C4-C5	1.520
C5-C6	1.530
C6-C7	1.542
C7-C8	1.528
C8-C9	1.520
C9-S10	1.812
S10-C11	1.809
C11-C12	1.540
C12-C13	1.542
C11-C4	1.563
C13-C4	1.567

angle	value (degrees)
N1-C2-O3	121.7
N1-C2-C4	117.4
O3-C2-C4	120.6
C2-C4-C5	110.6
C2-C4-C11	119.2
C2-C4-C13	107.4
C5-C4-C11	115.8
C5-C4-C13	115.4
C11-C4-C13	86.0
C4-C5-C6	116.4
C5-C6-C7	115.1
C6-C7-C8	115.3
C7-C8-C9	115.9
C8-C9-S10	117.2

## NC(=O)[C@]12CCCCN(C(F)F)[C@H]1CCC[C@H]2NO

bond	length (Å)
N1-C2	1.353
C2=O3	1.224
C2-C4	1.536
C4-C5	1.541
C5-C6	1.522
C6-C7	1.520
C7-C8	1.522
C8-N9	1.459
N9-C10	1.383
C10-F11	1.355
C10-F12	1.407
N9-C13	1.478
C13-C14	1.531
C14-C15	1.522
C15-C16	1.520
C16-C17	1.523
C17-N18	1.465
N18-O19	1.441
C13-C4	1.553
C17-C4	1.569

angle	value (degrees)
N1-C2-O3	121.0
N1-C2-C4	118.2
O3-C2-C4	120.5
C2-C4-C5	109.3
C2-C4-C13	113.9
C2-C4-C17	104.4
C5-C4-C13	114.8
C5-C4-C17	109.0
C13-C4-C17	104.8
C4-C5-C6	117.2
C5-C6-C7	115.0
C6-C7-C8	113.3
C7-C8-N9	113.9
C8-N9-C10	114.7